# Computed geometry (isolated molecules, Å, at the energy minimum)

## C/N=C(\CCCO)c1ccc(C)cc1, C12H17NO

Rotational constants (GHz): 1.096, 0.446, 0.366

31
C/N=C(\CCCO)c1ccc(C)cc1 C12H17NO
C 2.3230 -0.7926 -1.0577
C -3.2853 -1.0452 1.3545
H -1.0844 -0.8384 2.9129
H -0.6771 1.5611 3.3833
H 3.8705 -1.0155 -3.2092
H -1.4143 -0.3093 -1.8391
H 3.3687 -0.9465 -0.8249
H -3.0097 -0.9140 2.4025
C -1.0156 -0.6715 0.7717
H 3.2071 0.5385 -3.7031
C -0.4815 2.2198 1.3575
H -3.8140 -1.9907 1.2461
C 1.9387 -0.5724 -2.3764
C 0.5775 -0.3993 -2.6422
H 0.4495 -0.2844 2.2938
H -0.9069 2.0001 0.3742
H -2.1222 1.3431 2.3995
C 2.9525 -0.4986 -3.4817
C 0.0246 -0.6425 -0.2974
H 2.5653 -0.9446 -4.3963
C -1.0329 1.2566 2.3979
C 1.3830 -0.8227 -0.0301
N -2.1882 -1.0276 0.4103
C -0.6257 -0.2023 2.1572
H -0.7688 3.2372 1.6189
H 0.2538 -0.2333 -3.6620
O 0.9366 2.2063 1.2985
H 1.2022 1.4963 0.7080
H -3.9873 -0.2559 1.0819
H 1.7235 -1.0163 0.9774
C -0.3628 -0.4354 -1.6259

## C#C[C@H]1C(=O)NC(=O)[C@H]1c1ccncc1, C11H8N2O2

Rotational constants (GHz): 0.955, 0.522, 0.416

23
C#C[C@H]1C(=O)NC(=O)[C@H]1c1ccncc1 C11H8N2O2
C 0.4037 1.2279 -0.5723
H 0.5638 -1.5220 1.4382
C -0.6738 -1.9160 -1.5786
C 1.3948 -1.6495 -0.5274
C 0.5390 2.6007 -0.4203
C -2.1105 -0.6586 0.0359
C 0.7838 1.0239 1.7665
N 0.7038 -2.0227 -1.6679
C 0.5248 0.4107 0.5486
H 0.1984 0.8190 -1.5530
C 0.3733 -1.0870 0.4597
H 1.0980 2.9043 2.7564
H 0.4462 3.2527 -1.2788
O 2.5833 -1.7345 -0.3751
C -3.0389 0.0939 0.1779
H -1.2382 -2.5197 0.3469
C 0.9003 2.4089 1.8149
H 0.8913 0.4387 2.6693
H 1.1678 -2.3541 -2.4988
O -1.4507 -2.1139 -2.4702
H -3.8572 0.7599 0.2978
N 0.7811 3.2005 0.7487
C -0.9842 -1.5631 -0.1182

## CC(=O)O[C@H](C)F, C4H7FO2

Rotational constants (GHz): 5.149, 1.709, 1.496

14
CC(=O)O[C@H](C)F C4H7FO2
H 1.2214 -1.2329 2.6667
O 0.0507 0.2721 -0.0215
C 0.7506 -0.4235 2.1151
C -1.0047 1.2407 -1.8808
C -0.5424 -0.0174 -1.2163
O -0.6688 -1.1315 -1.6386
H -1.4426 1.0033 -2.8430
F 1.8228 -1.0978 0.1388
H -1.7365 1.7368 -1.2464
H 1.3731 0.4657 2.1771
H -0.0295 -1.6996 0.5217
H -0.2228 -0.2116 2.5507
C 0.5902 -0.8210 0.6791
H -0.1615 1.9168 -2.0027

## C#C[C@H](CC)C(=O)NCF, C7H10FNO

Rotational constants (GHz): 1.723, 0.907, 0.792

20
C#C[C@H](CC)C(=O)NCF C7H10FNO
H 3.3948 -0.1125 1.3676
C -1.0693 0.6834 -1.7549
H -2.0654 1.4706 -0.0124
C 2.6208 0.5747 1.0383
N 1.4037 -0.1179 0.8394
C -1.8346 0.5025 -0.4537
H -0.8276 -0.2785 -2.2058
C -0.7595 -1.6568 0.1537
H 2.4576 1.3769 1.7502
H 1.4111 -1.0273 0.4097
H -1.6634 1.2505 -2.4689
H -0.3087 -3.7579 -0.5710
C 0.2004 0.5087 0.9899
H -1.6443 -0.3461 1.5106
F 3.0649 1.1455 -0.1469
H -0.1389 1.2277 -1.5914
C -0.5107 -2.7711 -0.2348
C -1.0438 -0.2940 0.6003
H -2.7752 -0.0175 -0.6343
O 0.0882 1.6388 1.4145